## Geometry and vibrations, calculated (isolated molecules, Å, at the energy minimum)

### CSc1c(Cl)ccc2c(F)c(Br)[nH]c12, C9H6BrClFNS

20
CSc1c(Cl)ccc2c(F)c(Br)[nH]c12
H -2.0308 2.2022 -1.5598
Br 3.8195 2.2996 -1.0228
C -0.2372 -0.9537 -0.0228
H 0.5456 -1.2481 2.7682
C 0.2220 -2.2052 2.3691
C -2.2576 0.2410 -0.7278
H 0.7550 -3.0089 2.8719
C -1.6165 -0.8870 -0.1862
F 0.7855 3.4262 -1.8281
C 2.0956 1.6371 -0.9188
S 0.6457 -2.3360 0.6160
N 1.8283 0.3890 -0.3985
H 2.5055 -0.2715 -0.0605
C 0.9203 2.2184 -1.2909
H -0.8474 -2.3360 2.5081
H -3.3332 0.2260 -0.8192
C 0.4789 0.1741 -0.4439
Cl -2.6079 -2.2212 0.2885
C -1.5316 1.3408 -1.1407
C -0.1397 1.3133 -1.0018

Vibrational wavenumbers, cm⁻¹: 54, 62, 97, 114, 127, 160, 179, 197, 210, 265, 278, 297, 307, 330, 413, 459, 469, 525, 583, 618, 638, 642, 713, 727, 767, 789, 818, 912, 962, 967, 979, 998, 1134, 1151, 1177, 1228, 1289, 1346, 1352, 1357, 1434, 1465, 1473, 1492, 1509, 1600, 1631, 1657, 3054, 3151, 3155, 3202, 3217, 3658
Zero-point energy: 82.0 kcal/mol
Entropy at 298.15 K (vibrations below 60 cm^-1 counted as 60): 494.6 J/(mol K)
Rotational constants (GHz): 0.829, 0.217, 0.176

### CSc1c(Cl)nc2c(F)ccc(NC(=O)n3cc(C)cn3)c2c1O, C15H12ClFN4O2S

36
CSc1c(Cl)nc2c(F)ccc(NC(=O)n3cc(C)cn3)c2c1O
S -0.2710 -4.3768 -0.7882
F 3.5895 -1.6896 3.8786
H -2.3172 5.7807 -2.7841
O 0.6961 3.1654 0.7465
O -0.2870 -1.4572 -0.6621
N -1.1620 1.6462 -1.8171
C 2.8248 -1.0544 2.9915
H -2.1782 -4.0995 0.6702
H 1.9532 2.0536 2.0340
C -2.5168 4.8078 -3.2273
C 0.2361 2.2761 0.0668
C 0.6291 -3.3852 0.3520
C -1.8339 3.7264 -2.4575
H -3.5958 4.6599 -3.2401
H -0.6598 4.7053 -0.8174
C -1.8885 2.3268 -2.6864
C 2.7839 0.3072 2.9752
N 0.4209 0.9401 0.1772
C 0.5208 -2.0071 0.2587
C -1.0092 3.8524 -1.3704
H -0.6871 -2.1924 -1.1632
C -1.6260 -4.9443 0.2689
H -2.4313 1.7979 -3.4525
C 1.2190 0.2813 1.1232
C 2.0691 -1.8252 2.0830
H -1.2292 -5.5606 1.0705
N -0.6261 2.5939 -1.0139
H -2.1736 4.8331 -4.2610
C 1.4900 -3.8981 1.3532
Cl 1.6404 -5.6150 1.5123
H -0.0832 0.3806 -0.4994
C 1.2532 -1.1517 1.1333
H 3.3750 0.8646 3.6863
C 1.9798 0.9784 2.0406
N 2.1733 -3.1788 2.1824
H -2.2783 -5.5421 -0.3635

Vibrational wavenumbers, cm⁻¹: 20, 26, 48, 53, 63, 81, 83, 97, 134, 147, 155, 161, 169, 181, 206, 209, 232, 281, 283, 310, 320, 362, 373, 386, 394, 410, 430, 506, 527, 544, 564, 598, 609, 614, 650, 660, 673, 678, 678, 715, 721, 736, 761, 762, 795, 814, 844, 865, 885, 895, 942, 967, 981, 985, 993, 997, 1002, 1027, 1052, 1071, 1140, 1182, 1215, 1232, 1240, 1258, 1278, 1294, 1314, 1346, 1356, 1371, 1391, 1398, 1423, 1427, 1436, 1446, 1473, 1482, 1490, 1496, 1514, 1529, 1599, 1625, 1633, 1635, 1667, 1786, 3045, 3054, 3110, 3132, 3154, 3158, 3214, 3241, 3261, 3282, 3511, 3545
Zero-point energy: 161.7 kcal/mol
Entropy at 298.15 K (vibrations below 60 cm^-1 counted as 60): 649.7 J/(mol K)
Rotational constants (GHz): 0.334, 0.115, 0.087